Conformers (computed, isolated molecules, atoms numbered as in the SMILES, hydrogens last, from a machine-learned potential, ±0.4 kJ/mol)

CN(C)[C@@H]1CS[C@@H]2CCC[C@H]3CCCCC[C@]32C1

conformer,shape,relative energy (kJ/mol)
1,C1-N2-C4-C5 53°; N2 on C4 equatorial; C8 on C7 axial; C16 on C17 axial; C11 on C17 equatorial; S6 on C7 equatorial; C12 on C11 axial; C16 on C17 equatorial; C18 on C17 axial,0.00
2,C1-N2-C4-C5 -159°; N2 on C4 equatorial; C8 on C7 axial; C16 on C17 axial; C11 on C17 equatorial; S6 on C7 equatorial; C12 on C11 axial; C16 on C17 equatorial; C18 on C17 axial,0.01
3,C1-N2-C4-C5 79°,10.59
4,C1-N2-C4-C5 -62°,11.84
5,C1-N2-C4-C5 76°,14.94

CN(C)[C@@H]1CS[C@@H]2CCN[C@@H]12

conformer,shape,relative energy (kJ/mol)
1,C1-N2-C4-C5 -63°,0.00
2,C1-N2-C4-C5 -158°,1.21

CN(C)[C@@H]1CS[C@H]2CCN[C@@H]21

conformer,shape,relative energy (kJ/mol)
1,C1-N2-C4-C5 -23°,0.00
2,C1-N2-C4-C5 67°,8.33
3,C1-N2-C4-C5 55°,8.51

CN(C)[C@@H]1CS[C@H]2CCN[C@H]21

conformer,shape,relative energy (kJ/mol)
1,C1-N2-C4-C5 -179°,0.00
2,C1-N2-C4-C5 179°,2.61
3,C1-N2-C4-C5 -73°,7.18
4,C1-N2-C4-C5 -161°,7.45
5,C1-N2-C4-C5 -70°,10.57

CN(C)[C@@H]1CS[C@@H]2S[C@@H](COP(C)C)O[C@]21C(=O)[C@H]1COCN1

conformer,shape,relative energy (kJ/mol)
1,C1-N2-C4-C5 -44°; S8-C9-C10-O11 55°; C9-C10-O11-P12 -117°; C10-O11-P12-C13 -130°; O15-C16-C17-O18 180°; hydrogen bond N23-H···O18 2.13 Å,0.00
2,C1-N2-C4-C5 -58°; S8-C9-C10-O11 57°; C9-C10-O11-P12 174°; C10-O11-P12-C13 -160°; O15-C16-C17-O18 5°; hydrogen bond N23-H···O18 2.10 Å,1.13
3,C1-N2-C4-C5 -167°; S8-C9-C10-O11 57°; C9-C10-O11-P12 129°; C10-O11-P12-C13 150°; O15-C16-C17-O18 -151°,5.24
4,C1-N2-C4-C5 -57°; S8-C9-C10-O11 179°; C9-C10-O11-P12 68°; C10-O11-P12-C13 -107°; O15-C16-C17-O18 16°; hydrogen bond N23-H···N2 2.26 Å,10.81

CN(C)[C@@H]1CSC[C@@H](C(=O)NC2CCCC2)C1

conformer,shape,relative energy (kJ/mol)
1,C1-N2-C4-C5 -169°; C7-C8-C9-O10 55°; C8-C9-N11-C12 -177°; C9-N11-C12-C13 -165°; N2 on C4 axial; C9 on C8 equatorial,0.00
2,C1-N2-C4-C5 -49°; C7-C8-C9-O10 61°; C8-C9-N11-C12 178°; C9-N11-C12-C13 -105°; N2 on C4 axial; C9 on C8 equatorial,0.94
3,C1-N2-C4-C5 -172°; C7-C8-C9-O10 61°; C8-C9-N11-C12 178°; C9-N11-C12-C13 -172°; N2 on C4 axial; C9 on C8 equatorial,1.77
4,C1-N2-C4-C5 -178°; C7-C8-C9-O10 180°; C8-C9-N11-C12 -180°; C9-N11-C12-C13 -79°; N2 on C4 axial; C9 on C8 equatorial,4.63
5,C1-N2-C4-C5 -176°; C7-C8-C9-O10 -120°; C8-C9-N11-C12 178°; C9-N11-C12-C13 57°; N2 on C4 axial; C9 on C8 equatorial,12.15